## Conformers (computed, gas phase, atoms numbered as in the SMILES, hydrogens last, machine-learned potential, ±0.004 eV)

### C=CO[C@H](/C=C/C(C)=O)c1cccs1

conformer	shape	relative energy (eV)
1	C1-C2-O3-C4 -2°; C2-O3-C4-C5 -165°; O3-C4-C5-C6 129°; C5-C6-C7-C8 1°; O3-C4-C10-C11 -146°	0.000
2	C1-C2-O3-C4 -2°; C2-O3-C4-C5 -164°; O3-C4-C5-C6 0°; C5-C6-C7-C8 -180°; O3-C4-C10-C11 -139°	0.006
3	C1-C2-O3-C4 7°; C2-O3-C4-C5 -81°; O3-C4-C5-C6 -7°; C5-C6-C7-C8 180°; O3-C4-C10-C11 -110°	0.026
4	C1-C2-O3-C4 1°; C2-O3-C4-C5 -76°; O3-C4-C5-C6 138°; C5-C6-C7-C8 0°; O3-C4-C10-C11 -18°	0.033
5	C1-C2-O3-C4 178°; C2-O3-C4-C5 -175°; O3-C4-C5-C6 129°; C5-C6-C7-C8 1°; O3-C4-C10-C11 -130°	0.057

### C=CO[C@H](/C=C\C(C)=O)c1cccs1

conformer	shape	relative energy (eV)
1	C1-C2-O3-C4 -2°; C2-O3-C4-C5 -165°; O3-C4-C5-C6 147°; C5-C6-C7-C8 -169°; O3-C4-C10-C11 -147°	0.000
2	C1-C2-O3-C4 -1°; C2-O3-C4-C5 -75°; O3-C4-C5-C6 150°; C5-C6-C7-C8 -174°; O3-C4-C10-C11 -143°	0.021
3	C1-C2-O3-C4 1°; C2-O3-C4-C5 -79°; O3-C4-C5-C6 144°; C5-C6-C7-C8 -161°; O3-C4-C10-C11 168°	0.056
4	C1-C2-O3-C4 -175°; C2-O3-C4-C5 -169°; O3-C4-C5-C6 148°; C5-C6-C7-C8 -168°; O3-C4-C10-C11 21°	0.067

### C=C[C@H](CCO)N/C=C/[SiH3]

conformer	shape	relative energy (eV)
1	C1-C2-C3-C4 -106°; C2-C3-C4-C5 -52°; C3-C4-C5-O6 -61°; C4-C5-O6-H19 180°; C2-C3-N7-C8 -70°; hydrogen bond N7-H···O6 2.10 Å	0.000
2	C1-C2-C3-C4 -115°; C2-C3-C4-C5 171°; C3-C4-C5-O6 70°; C4-C5-O6-H19 -54°; C2-C3-N7-C8 -67°	0.008
3	C1-C2-C3-C4 -115°; C2-C3-C4-C5 176°; C3-C4-C5-O6 71°; C4-C5-O6-H19 70°; C2-C3-N7-C8 -62°; hydrogen bond N7-H···O6 2.07 Å	0.038
4	C1-C2-C3-C4 -113°; C2-C3-C4-C5 -175°; C3-C4-C5-O6 -50°; C4-C5-O6-H19 75°; C2-C3-N7-C8 -69°	0.040
5	C1-C2-C3-C4 -112°; C2-C3-C4-C5 -60°; C3-C4-C5-O6 -70°; C4-C5-O6-H19 42°; C2-C3-N7-C8 -151°	0.059

### C=C[C@H](CCO)N/C=C\[SiH3]

conformer	shape	relative energy (eV)
1	C1-C2-C3-C4 -115°; C2-C3-C4-C5 172°; C3-C4-C5-O6 71°; C4-C5-O6-H19 -174°; C2-C3-N7-C8 -62°; hydrogen bond N7-H···O6 2.04 Å	0.000
2	C1-C2-C3-C4 -118°; C2-C3-C4-C5 172°; C3-C4-C5-O6 -64°; C4-C5-O6-H19 174°; C2-C3-N7-C8 -73°	0.030
3	C1-C2-C3-C4 -120°; C2-C3-C4-C5 169°; C3-C4-C5-O6 -62°; C4-C5-O6-H19 -69°; C2-C3-N7-C8 -73°	0.054
4	C1-C2-C3-C4 -122°; C2-C3-C4-C5 62°; C3-C4-C5-O6 178°; C4-C5-O6-H19 178°; C2-C3-N7-C8 -65°	0.081
5	C1-C2-C3-C4 -112°; C2-C3-C4-C5 71°; C3-C4-C5-O6 63°; C4-C5-O6-H19 69°; C2-C3-N7-C8 -163°	0.100

### NCc1c(NN)cc(F)c2c1CCCC2

conformer	shape	relative energy (eV)
1	H16-N1-C2-C3 61°; N1-C2-C3-C4 66°; C3-C4-N5-N6 -167°; C4-N5-N6-H21 -80°; hydrogen bond N5-H···N1 2.13 Å	0.000
2	H16-N1-C2-C3 -60°; N1-C2-C3-C4 -63°; C3-C4-N5-N6 168°; C4-N5-N6-H21 -38°; hydrogen bond N5-H···N1 2.09 Å	0.023
3	H16-N1-C2-C3 168°; N1-C2-C3-C4 -94°; C3-C4-N5-N6 160°; C4-N5-N6-H21 -34°	0.140
4	H16-N1-C2-C3 56°; N1-C2-C3-C4 88°; C3-C4-N5-N6 -76°; C4-N5-N6-H21 72°; hydrogen bond N6-H···N1 2.20 Å	0.157

### CN(C)[C@H](c1cocn1)[C@H]1Cc2nnsc2C1

conformer	shape	relative energy (eV)
1	C1-N2-C4-C5 -70°; N2-C4-C5-C6 96°; N2-C4-C10-C11 -173°	0.000
2	C1-N2-C4-C5 170°; N2-C4-C5-C6 -35°; N2-C4-C10-C11 58°	0.020
3	C1-N2-C4-C5 -63°; N2-C4-C5-C6 -86°; N2-C4-C10-C11 -171°	0.046
4	C1-N2-C4-C5 172°; N2-C4-C5-C6 -34°; N2-C4-C10-C11 58°	0.079
5	C1-N2-C4-C5 -175°; N2-C4-C5-C6 119°; N2-C4-C10-C11 51°	0.127